Geometry, calculated (gas phase, Å, at the energy minimum)

**C=CC(=C)/C=C\Cc1ccccc1, C13H14**

27
C13H14
H -0.376 -1.562 -0.570
C 2.544 1.304 -0.707
H 4.768 -0.781 0.768
H -2.659 3.132 -1.000
C 1.385 0.566 -0.506
C 3.768 0.823 -0.247
H 2.705 -2.093 1.113
C 0.153 -1.440 0.374
C -0.726 -0.734 1.365
H 4.670 1.399 -0.401
H -0.306 -0.608 2.357
H 0.399 -2.438 0.744
H 2.496 2.255 -1.220
C -3.059 -1.382 -0.718
H -2.881 -2.329 -0.229
C 1.430 -0.666 0.149
C -2.428 2.228 -0.455
C 2.658 -1.139 0.604
C -1.921 -0.188 1.116
H -2.405 0.372 1.910
C -2.641 -0.228 -0.175
H -3.592 -1.390 -1.660
C 3.822 -0.400 0.409
H 0.433 0.946 -0.856
H -3.539 0.990 -1.731
H -1.788 2.315 0.413
C -2.912 1.044 -0.848

Rotational constants (GHz): 1.577, 0.440, 0.377

**C=C/C=C(/F)C(=O)Br, C5H4BrFO**

12
C5H4BrFO
H -0.433 0.479 -1.661
C 0.959 0.949 -0.225
H -2.443 -2.140 0.035
C -1.889 -1.382 -0.498
C -0.102 0.247 -0.656
Br 3.112 2.013 1.355
F 1.507 1.850 -1.045
C 1.602 0.825 1.099
H -2.213 -1.136 -1.500
C -0.839 -0.768 0.065
O 1.262 0.082 1.964
H -0.524 -1.019 1.066

Rotational constants (GHz): 3.770, 0.658, 0.560

**C=C/C=C(\F)C(=O)Br, C5H4BrFO**

12
C5H4BrFO
H -0.557 -1.955 0.056
C 0.131 -1.272 0.535
C 0.127 0.105 0.093
H 1.644 -1.029 1.989
C -0.682 0.570 -0.869
O -1.513 2.297 -2.242
H 0.805 0.806 0.555
C 0.952 -1.703 1.502
H 0.946 -2.733 1.823
F -1.546 -0.245 -1.482
Br 0.462 3.216 -0.568
C -0.769 1.944 -1.391

Rotational constants (GHz): 2.108, 0.803, 0.582

**C1=C[C@@H](Oc2ccccc2)OOC1, C10H10O3**

23
C10H10O3
H -4.269 -0.615 -0.863
H 3.081 -0.052 3.353
C -0.758 0.616 -0.812
H -3.461 -0.561 -2.444
C -1.899 1.583 -0.863
H 1.260 -0.950 -1.157
H 0.064 0.946 -1.457
H 3.501 -1.749 -0.553
C -3.116 1.162 -1.192
C 0.926 0.003 0.748
H -1.678 2.619 -0.654
O -1.102 -0.622 -1.388
C 1.435 0.237 2.023
H 4.427 -1.323 1.700
H -3.943 1.849 -1.303
C 2.691 -0.240 2.363
C -3.366 -0.300 -1.386
C 2.929 -1.186 0.171
O -0.323 0.524 0.514
H 0.834 0.796 2.726
C 1.664 -0.720 -0.184
O -2.343 -1.065 -0.777
C 3.448 -0.952 1.435

Rotational constants (GHz): 2.463, 0.430, 0.400

**C[Si](C)(C)[C@@H]1CC[C@@H](O)S1, C7H16OSSi**

26
C7H16OSSi
H 0.158 -1.116 3.101
H -1.463 -0.995 2.417
H -1.903 -1.388 -0.610
C -0.912 -1.837 -0.695
H 0.214 2.024 -2.884
H -1.448 0.808 -1.633
C 0.510 0.656 0.414
H 2.583 -1.713 1.277
H 1.783 -3.140 0.622
H 1.401 3.647 -1.529
C -0.497 -1.491 2.313
C 1.900 -2.062 0.502
H -1.840 2.505 -1.299
H 1.119 1.020 1.244
C 0.214 2.138 -1.798
H -1.616 0.994 0.821
C -1.095 1.723 -1.158
H -0.636 2.456 0.799
H 2.367 -1.881 -0.466
H -0.524 -1.629 -1.693
O 0.460 3.484 -1.436
H -1.031 -2.918 -0.600
S 1.445 0.983 -1.137
H -0.652 -2.556 2.490
Si 0.249 -1.201 0.622
C -0.785 1.491 0.317

Rotational constants (GHz): 1.742, 0.632, 0.574

**O=C(Oc1cccc([C@@H](O)c2cccs2)c1)c1ccc[nH]1, C16H13NO3S**

34
C16H13NO3S
H -1.882 3.052 2.003
C -0.693 0.680 5.208
H -0.534 -1.333 4.453
H 0.514 3.506 2.210
H -1.621 -3.598 -1.629
O -1.253 2.974 1.282
H 0.011 -0.306 2.092
C -1.950 -3.738 -3.722
S -0.518 2.256 4.566
O 0.491 -0.271 -2.109
H 2.686 2.817 1.494
H -0.816 1.038 -0.208
C -0.782 -1.867 -4.166
H -2.538 -4.638 -3.744
H -1.739 -3.056 -5.792
C 2.228 2.179 0.750
C -0.771 -2.088 -2.802
C 0.005 2.608 1.844
N -1.485 -3.229 -2.553
C -0.171 1.649 2.991
C 3.015 1.546 -0.204
H -0.304 -1.043 -4.664
H 4.084 1.699 -0.211
C 1.059 0.535 -1.125
C -0.184 -1.368 -1.686
C -0.483 -0.275 4.254
C -0.184 0.280 2.979
H 3.021 0.198 -1.897
H -0.925 0.541 6.250
C 0.848 1.992 0.758
C 2.432 0.708 -1.149
C 0.254 1.176 -0.198
O -0.283 -1.709 -0.531
C -1.530 -2.914 -4.747

Rotational constants (GHz): 0.539, 0.140, 0.123